Computed conformers (gas phase, atoms numbered as in the SMILES, hydrogens last, machine-learned potential, ±0.1 kcal/mol)

C#C/C(O)=C/C(=O)Cc1ccccc1:

conformer: shape, energy above the lowest (kcal/mol)
1: C2-C3-O4-H16 180°; C3-C5-C6-O7 1°; C5-C6-C8-C9 -70°; C6-C8-C9-C10 114°; hydrogen bond O4-H···O7 1.67 Å, 0.00
2: C2-C3-O4-H16 -180°; C3-C5-C6-O7 1°; C5-C6-C8-C9 -56°; C6-C8-C9-C10 -64°; hydrogen bond O4-H···O7 1.67 Å, 0.04
3: C2-C3-O4-H16 180°; C3-C5-C6-O7 0°; C5-C6-C8-C9 -169°; C6-C8-C9-C10 90°; hydrogen bond O4-H···O7 1.67 Å, 1.17

C#C/C(O)=C\C(=O)Cc1ccccc1:

1: C2-C3-O4-H16 0°; C3-C5-C6-O7 3°; C5-C6-C8-C9 -67°; C6-C8-C9-C10 -64°, 0.00
2: C2-C3-O4-H16 0°; C3-C5-C6-O7 -1°; C5-C6-C8-C9 -176°; C6-C8-C9-C10 -86°, 1.15

CC(=O)N[C@H]1CC[C@H]2CC[C@H](C#N)[C@H]2N1[C@@H](C)OC(F)(F)F:

1: C1-C2-N4-C5 -176°; C2-N4-C5-C6 135°; C14-N15-C16-C17 -32°; N15-C16-O18-C19 86°; C16-O18-C19-F20 -65°; N4 on C5 equatorial; C9 on C8 axial; C11 on C14 equatorial; C16 on N15 equatorial, 0.00
2: C1-C2-N4-C5 171°; C2-N4-C5-C6 76°; C14-N15-C16-C17 161°; N15-C16-O18-C19 -86°; C16-O18-C19-F20 43°, 3.10
3: C1-C2-N4-C5 -175°; C2-N4-C5-C6 -58°; C14-N15-C16-C17 167°; N15-C16-O18-C19 131°; C16-O18-C19-F20 58°, 3.56
4: C1-C2-N4-C5 -178°; C2-N4-C5-C6 -55°; C14-N15-C16-C17 138°; N15-C16-O18-C19 123°; C16-O18-C19-F20 179°; N4 on C5 equatorial; C9 on C8 axial; C11 on C14 equatorial; C16 on N15 equatorial, 5.54
5: C1-C2-N4-C5 -178°; C2-N4-C5-C6 -52°; C14-N15-C16-C17 141°; N15-C16-O18-C19 124°; C16-O18-C19-F20 178°; N4 on C5 equatorial; C9 on C8 axial; C11 on C14 equatorial; C16 on N15 equatorial, 6.00

CC(=O)N[C@H]1CC[C@H]2CC[C@H](C#N)[C@@H]2N1[C@@H](C)OC(F)(F)F:

1: C1-C2-N4-C5 175°; C2-N4-C5-C6 143°; C14-N15-C16-C17 -81°; N15-C16-O18-C19 176°; C16-O18-C19-F20 -37°; N4 on C5 axial; C9 on C8 equatorial; C11 on C14 equatorial; C16 on N15 equatorial, 0.00
2: C1-C2-N4-C5 -175°; C2-N4-C5-C6 107°; C14-N15-C16-C17 180°; N15-C16-O18-C19 141°; C16-O18-C19-F20 -61°; N4 on C5 axial; C9 on C8 equatorial; C11 on C14 equatorial; C16 on N15 equatorial, 3.53
3: C1-C2-N4-C5 -168°; C2-N4-C5-C6 120°; C14-N15-C16-C17 74°; N15-C16-O18-C19 65°; C16-O18-C19-F20 161°; N4 on C5 axial; C9 on C8 equatorial; C11 on C14 equatorial; C16 on N15 equatorial, 3.67
4: C1-C2-N4-C5 -12°; C2-N4-C5-C6 157°; C14-N15-C16-C17 -55°; N15-C16-O18-C19 172°; C16-O18-C19-F20 -160°, 4.56
5: C1-C2-N4-C5 -180°; C2-N4-C5-C6 -69°; C14-N15-C16-C17 63°; N15-C16-O18-C19 87°; C16-O18-C19-F20 -63°; N4 on C5 axial; C9 on C8 equatorial; C11 on C14 equatorial; C16 on N15 equatorial, 5.59

CC(=O)N[C@H]1CC[C@@H]2CC[C@H](C#N)[C@H]2N1[C@H](C)OC(F)(F)F:

1: C1-C2-N4-C5 177°; C2-N4-C5-C6 97°; C14-N15-C16-C17 -85°; N15-C16-O18-C19 -100°; C16-O18-C19-F20 56°; N4 on C5 equatorial; C9 on C8 equatorial; C11 on C14 equatorial; C16 on N15 equatorial, 0.00
2: C1-C2-N4-C5 179°; C2-N4-C5-C6 97°; C14-N15-C16-C17 -86°; N15-C16-O18-C19 -100°; C16-O18-C19-F20 56°; N4 on C5 equatorial; C9 on C8 equatorial; C11 on C14 equatorial; C16 on N15 equatorial, 0.00
3: C1-C2-N4-C5 174°; C2-N4-C5-C6 104°; C14-N15-C16-C17 -84°; N15-C16-O18-C19 -165°; C16-O18-C19-F20 -78°; N4 on C5 equatorial; C9 on C8 equatorial; C11 on C14 equatorial; C16 on N15 equatorial, 2.08
4: C1-C2-N4-C5 168°; C2-N4-C5-C6 77°; C14-N15-C16-C17 -76°; N15-C16-O18-C19 -87°; C16-O18-C19-F20 -178°, 3.04
5: C1-C2-N4-C5 -174°; C2-N4-C5-C6 83°; C14-N15-C16-C17 81°; N15-C16-O18-C19 -131°; C16-O18-C19-F20 -58°; N4 on C5 equatorial; C9 on C8 equatorial; C11 on C14 equatorial; C16 on N15 equatorial, 3.10

CS(=O)(=O)CSSCC(=O)O:

1: C1-S2-C5-S6 -63°; S2-C5-S6-S7 -107°; C5-S6-S7-C8 76°; S6-S7-C8-C9 -89°; S7-C8-C9-O10 1°, 0.00
2: C1-S2-C5-S6 59°; S2-C5-S6-S7 93°; C5-S6-S7-C8 -93°; S6-S7-C8-C9 -65°; S7-C8-C9-O10 9°, 0.32
3: C1-S2-C5-S6 50°; S2-C5-S6-S7 84°; C5-S6-S7-C8 -91°; S6-S7-C8-C9 -66°; S7-C8-C9-O10 -84°, 0.35
4: C1-S2-C5-S6 31°; S2-C5-S6-S7 109°; C5-S6-S7-C8 -104°; S6-S7-C8-C9 52°; S7-C8-C9-O10 -104°; hydrogen bond O11-H···O3 1.96 Å, 0.66
5: C1-S2-C5-S6 62°; S2-C5-S6-S7 79°; C5-S6-S7-C8 99°; S6-S7-C8-C9 -74°; S7-C8-C9-O10 10°, 1.18